Calculated geometry (isolated molecules, Å, at the energy minimum)

28
C13H11ClN2S
H 0.189 -0.271 -0.003
H 5.052 0.174 -1.516
H -2.845 1.386 1.110
H 1.450 -0.286 -3.786
N 1.211 1.880 0.245
H 1.645 2.697 0.639
Cl -5.197 -2.655 2.388
C 1.249 0.725 -1.912
H -2.558 -3.511 1.774
C 3.988 0.322 -1.629
C -3.894 -0.396 1.679
H -4.830 0.110 1.859
C 1.903 1.172 -0.763
H -0.565 -2.235 1.045
C 1.964 0.056 -2.899
S -0.579 2.548 2.037
C 0.063 1.526 0.897
C -3.805 -1.770 1.861
C -1.578 -0.344 1.031
H 3.776 1.315 0.269
C 3.276 0.968 -0.625
C -2.616 -2.443 1.626
C 3.333 -0.145 -2.764
N -0.427 0.310 0.545
C -1.503 -1.723 1.214
C -2.782 0.320 1.255
H 0.193 0.923 -2.038
H 3.886 -0.654 -3.539
SMILES: S=C(Nc1ccccc1)Nc1ccc(Cl)cc1

20
C6H8N2O4
C 2.068 -2.115 0.811
C 1.192 -1.493 1.850
H 1.613 -2.390 -0.128
N 0.451 0.402 -0.200
C -1.016 1.557 -1.577
O -3.843 2.289 -0.618
H 2.891 -2.734 1.131
O -1.287 2.291 -2.474
H -1.917 1.139 0.340
N -3.386 1.288 -1.143
H -1.972 -0.221 -0.814
H 3.051 -0.302 1.622
O 0.287 1.310 -1.284
H 1.417 -1.690 2.886
C 1.693 0.306 0.069
O -3.931 0.611 -1.998
C 2.163 -0.628 1.101
H 2.415 0.895 -0.489
C -2.034 0.855 -0.700
H 0.147 -1.367 1.616
SMILES: O=C(C[N+](=O)[O-])O/N=C/C1CC1

20
C6H8N2O4
C -0.516 -3.267 0.802
H 0.211 -4.019 0.543
N -0.610 0.322 -0.121
C -0.003 -1.844 0.903
C -0.899 -0.785 0.446
O 0.948 4.659 -1.105
H 1.050 -1.683 0.753
H -1.496 -3.408 0.372
N 0.652 3.748 -1.859
O 0.802 0.432 -0.279
C 0.045 2.537 -1.246
H -0.616 2.085 -1.976
C 1.172 1.594 -0.876
O 0.810 3.736 -3.068
H -1.967 -0.916 0.589
H -0.509 2.847 -0.368
C -0.425 -2.616 2.137
H 0.366 -2.917 2.805
H -1.343 -2.314 2.619
O 2.328 1.809 -1.072
SMILES: O=C(C[N+](=O)[O-])O/N=C\C1CC1

22
C8H12OS
C -2.856 -1.328 1.191
H 0.899 2.551 -0.315
H -1.642 -0.919 2.924
C -1.992 -0.392 2.035
H -2.591 0.449 2.384
C 1.746 -0.415 -2.743
H 2.069 0.518 -3.215
C 2.615 0.259 -0.670
H 2.924 1.217 -1.104
H -1.347 2.238 1.040
O 2.588 -0.749 -1.660
H 1.820 -1.225 -3.462
C -0.825 0.166 1.281
H -2.276 -2.180 0.838
H 0.707 -0.307 -2.425
S 0.491 -0.839 0.798
H 3.377 -0.057 0.041
C 1.298 0.464 0.011
C 0.573 1.615 0.115
H -3.696 -1.706 1.772
H -3.246 -0.805 0.319
C -0.638 1.446 0.845
SMILES: CCc1ccc(COC)s1